## Calculated isomers (gas phase, 298.15 K)

### C6H11NO3 (±1.9 kJ/mol)

isomer: enthalpy above the lowest of these (kJ/mol)
- CC[C@H]1CO[C@H](ON=O)C1: 273
- COC(=O)[C@H]1C[C@@H](N)CO1: 49
- CC(=O)O[C@H]1C[C@@H](N)CO1: 7
- NC[C@H]1CO[C@H](C(=O)O)C1: 6
- CC(=O)O[C@H]1CO[C@@H](N)C1: 0

### C6H7F3O3 (±0.9 kJ/mol)

- O/C(=C/[C@H]1CO1)COC(F)(F)F: 22
- O/C(=C\[C@H]1CO1)COC(F)(F)F: 0

### C5H8N2 (±0.7 kJ/mol)

- N#CC[C@H]1C[C@@H]1N: 2
- N#CC[C@H]1C[C@H]1N: 0

### C6H7N5O2 (±2 kJ/mol)

- N#Cn1cc(NCC(N)=O)c(O)n1: 123
- Cc1nnc(C(N)=O)nc1C(N)=O: 0

### C5H7NO4 (±0.8 kJ/mol)

- O=C(O)C/C=C\C[N+](=O)[O-]: 6
- O=C(O)C/C=C/C[N+](=O)[O-]: 0

### C6H9N3O (±0.8 kJ/mol)

- N#CC[C@H]1C(=O)N[C@H]1CN: 4
- N#CC[C@H]1C(=O)N[C@@H]1CN: 0

### C18H33N3O (±4 kJ/mol)

- O/N=C(\CN[C@]12CCCCCN[C@@H]1CCCC2)C1CCCC1: 219
- O=C(N[C@H]1CCC[C@@H]2NCNCC[C@@H]21)C1CCCCCCC1: 42
- CC(=O)N[C@H]1CN[C@@H](C(C)C)[C@H]2C[C@H](N)C[C@]23CCCC[C@H]13: 0

### C7H11F2NO3 (±1 kJ/mol)

- COC(=O)C/N=C(/CC(F)F)OC: 18
- COC(=O)C/N=C(\CC(F)F)OC: 0